## Reaction energies (calculated, isolated molecules, 298.15 K, from a machine-learned potential, ±1.9 kJ/mol)

| reaction | type | heat of reaction (kJ/mol) | ΔG (kJ/mol) |
| --- | --- | --- | --- |
| CCOCO + C = CC + COCO | exchange of groups with methane | 23.7 | 20.9 |
| CCOCO + ClCl = CCOC(O)Cl + Cl | chlorination of a saturated carbon | -144.0 | -141.9 |
| CCOCO + ClCl = CC(Cl)OCO + Cl | chlorination of a saturated carbon | -143.5 | -139.9 |
| CCOCO = CCOC=O + [H][H] | loss of hydrogen from the alcohol | 12.1 | -23.0 |